Bonds broken and formed, calculated (gas phase, 298.15 K, bond dissociation enthalpies in kJ/mol, from a machine-learned potential, ±3 kJ/mol)

CC(=O)c1cccc(C(N)=O)c1CN + CCl → CC(N)=O + CC(=O)c1cccc(Cl)c1CN
Broken: C-C in CC(=O)c1cccc(C(N)=O)c1CN 427.2, C-Cl in CCl 349.7
Formed: C-C in CC(N)=O 366.9, C-Cl in CC(=O)c1cccc(Cl)c1CN 400.5
ΔH = 776.9 - 767.4 = 9.5 kJ/mol